## Geometry and vibrations, calculated (isolated molecules, Å, at the energy minimum)

### Cc1c(/N=C/C[C@@H](CF)c2nn[nH]n2)cc(O)c(Cl)c1S(C)(=O)=O, C13H15ClFN5O3S

Frequencies (harmonic, cm-1): 16, 26, 29, 42, 58, 61, 72, 90, 104, 129, 143, 147, 180, 185, 208, 212, 234, 240, 260, 270, 302, 310, 321, 338, 359, 370, 380, 396, 425, 456, 468, 474, 479, 501, 541, 560, 598, 608, 641, 660, 699, 737, 739, 744, 774, 787, 830, 866, 890, 908, 941, 977, 981, 1010, 1029, 1040, 1048, 1065, 1069, 1075, 1094, 1125, 1140, 1154, 1165, 1187, 1194, 1218, 1224, 1248, 1251, 1259, 1290, 1294, 1316, 1332, 1352, 1374, 1382, 1390, 1394, 1423, 1428, 1452, 1458, 1465, 1478, 1483, 1495, 1500, 1506, 1522, 1541, 1612, 1638, 1714, 3023, 3057, 3061, 3064, 3065, 3071, 3120, 3127, 3138, 3163, 3165, 3184, 3204, 3654, 3756
Zero-point energy: 7.876 eV
Entropy at 298.15 K (vibrations below 60 cm^-1 counted as 60): 677.7 J/(mol K)
Rotational constants (GHz): 0.376, 0.109, 0.090

39
Cc1c(/N=C/C[C@@H](CF)c2nn[nH]n2)cc(O)c(Cl)c1S(C)(=O)=O C13H15ClFN5O3S
C 2.159 -3.803 -1.795
C -1.483 -3.104 0.874
H -2.624 -1.389 1.411
H 2.859 3.328 -0.629
H 1.936 -2.890 -2.340
N 1.895 3.129 -0.838
F -3.172 5.017 0.067
H -1.319 2.901 1.703
C -0.225 -3.577 0.513
O -2.565 -3.903 0.994
H -1.595 5.382 -1.121
H -2.980 2.735 1.095
S 2.449 -3.385 -0.103
N 1.545 2.294 -1.792
N -0.761 0.491 1.289
N 0.889 3.671 -0.173
Cl -0.138 -5.282 0.203
C -1.929 2.555 0.869
H 1.439 0.636 1.001
H 1.352 -4.525 -1.871
C -0.573 -0.882 1.014
H -2.291 0.588 -0.096
C -1.570 3.342 -0.404
C -0.148 3.113 -0.787
C -1.648 -1.750 1.118
O 3.441 -2.354 -0.104
H -1.249 5.221 0.617
C 0.722 -1.332 0.681
H 2.679 -0.608 1.230
N 0.236 2.271 -1.776
H 2.187 -0.162 -0.389
C -1.830 4.825 -0.215
H 3.094 -4.238 -2.144
H -2.300 -4.808 0.789
C -1.686 1.098 0.662
H -2.184 2.986 -1.234
C 1.828 -0.307 0.629
O 2.688 -4.581 0.642
C 0.872 -2.702 0.412

### Cc1c(/N=C\C[C@@H](CF)c2nn[nH]n2)cc(O)c(Cl)c1S(C)(=O)=O, C13H15ClFN5O3S

Frequencies (harmonic, cm-1): 33, 41, 59, 67, 74, 94, 98, 117, 122, 132, 165, 169, 178, 193, 200, 212, 220, 244, 261, 283, 296, 305, 330, 351, 373, 382, 385, 398, 441, 446, 461, 473, 486, 495, 553, 590, 617, 639, 660, 675, 703, 724, 754, 770, 780, 797, 830, 836, 866, 888, 905, 979, 982, 986, 1012, 1036, 1039, 1064, 1065, 1070, 1080, 1114, 1147, 1159, 1160, 1182, 1201, 1217, 1223, 1249, 1253, 1268, 1293, 1326, 1333, 1352, 1353, 1364, 1378, 1406, 1418, 1423, 1433, 1455, 1456, 1466, 1466, 1476, 1495, 1506, 1507, 1520, 1551, 1606, 1638, 1738, 3026, 3057, 3064, 3066, 3070, 3085, 3099, 3126, 3138, 3165, 3169, 3193, 3201, 3531, 3764
Zero-point energy: 7.896 eV
Entropy at 298.15 K (vibrations below 60 cm^-1 counted as 60): 657.8 J/(mol K)
Rotational constants (GHz): 0.344, 0.175, 0.159

39
Cc1c(/N=C\C[C@@H](CF)c2nn[nH]n2)cc(O)c(Cl)c1S(C)(=O)=O C13H15ClFN5O3S
C 1.078 -1.539 1.554
H -1.243 -0.021 -2.477
H -3.872 -3.866 0.015
H -2.729 0.748 1.011
C -0.119 -1.095 -0.977
N -1.989 1.799 -0.576
N -1.957 1.289 0.636
O -3.050 -1.610 -1.392
H 3.148 2.698 -0.694
H 2.981 1.326 -2.621
Cl -1.096 -2.502 2.718
H -2.437 -4.014 1.073
C 1.203 -0.685 -0.691
H 0.250 -0.778 -3.036
H 2.835 -0.683 0.705
C -0.046 1.929 0.286
H 0.976 3.590 2.079
C -2.802 -3.688 0.105
C -0.855 -1.646 0.085
C -0.613 -0.905 -2.388
S -2.612 -1.944 -0.074
N -0.774 1.336 1.225
C -0.259 -1.858 1.341
C 1.402 2.247 0.442
H 1.661 3.030 -1.535
F 2.847 3.875 1.402
N -0.773 2.229 -0.813
H -1.196 -1.753 -2.726
N 1.975 -0.126 -1.721
C 1.515 3.600 1.133
H 1.838 1.506 1.110
H 1.078 -2.119 3.357
C 2.364 1.083 -1.756
H -2.267 -4.166 -0.711
O 1.708 -1.744 2.730
C 1.801 -0.947 0.531
C 2.150 2.296 -0.886
O -3.251 -1.286 1.038
H 1.129 4.397 0.496

### Cc1c(/N=N/[C@@H]2NCC[C@@H]3CSCC[C@@H]32)noc1Cl, C12H17ClN4OS

Frequencies (harmonic, cm-1): 31, 38, 57, 77, 94, 132, 177, 195, 204, 220, 231, 253, 262, 276, 305, 315, 344, 364, 371, 404, 421, 474, 482, 525, 540, 586, 623, 645, 680, 690, 725, 736, 754, 768, 783, 803, 848, 882, 924, 940, 951, 964, 979, 996, 1005, 1028, 1048, 1074, 1096, 1098, 1108, 1109, 1148, 1169, 1197, 1199, 1211, 1224, 1229, 1256, 1275, 1285, 1317, 1327, 1344, 1360, 1372, 1380, 1383, 1399, 1404, 1426, 1430, 1443, 1469, 1475, 1480, 1481, 1483, 1491, 1502, 1509, 1519, 1557, 1663, 2991, 3019, 3024, 3031, 3040, 3043, 3049, 3058, 3068, 3076, 3085, 3090, 3116, 3121, 3124, 3132, 3540
Zero-point energy: 7.975 eV
Entropy at 298.15 K (vibrations below 60 cm^-1 counted as 60): 554.8 J/(mol K)
Rotational constants (GHz): 0.545, 0.186, 0.170

36
Cc1c(/N=N/[C@@H]2NCC[C@@H]3CSCC[C@@H]32)noc1Cl C12H17ClN4OS
H 1.902 0.498 0.534
H 2.607 1.516 1.778
C 1.666 1.203 1.328
N -2.106 -1.349 0.772
C -1.398 1.411 1.294
H -1.207 2.894 -0.255
H -1.219 -0.009 2.853
C -2.804 0.969 0.879
H 1.405 0.920 -1.867
C 1.866 -1.119 -2.324
H -2.157 -2.231 0.280
N 0.923 -1.988 -0.067
C -0.741 -1.074 1.147
Cl 3.540 -1.344 -4.529
H -2.280 -0.073 -0.937
N 2.533 -3.062 -1.304
H 0.112 0.045 -2.678
S 0.965 2.702 0.602
C -2.769 -0.284 0.022
H -3.304 1.776 0.340
C 0.766 0.584 2.391
H -3.389 0.755 1.775
O 3.228 -2.896 -2.487
C 1.735 -2.022 -1.219
H 1.545 0.548 -3.589
H -0.517 1.329 -0.691
C 2.815 -1.751 -3.056
H -1.489 2.187 2.060
H 0.690 1.292 3.218
C -0.658 0.232 1.946
C -0.647 2.038 0.124
H 1.249 -0.317 2.780
N 0.108 -1.042 -0.066
C 1.192 0.172 -2.631
H -0.380 -1.895 1.771
H -3.783 -0.617 -0.195

### Cc1c(/N=N/[C@@H]2NCC[C@@H]3CSCC[C@H]32)noc1Cl, C12H17ClN4OS

Frequencies (harmonic, cm-1): 17, 32, 46, 68, 96, 118, 160, 167, 180, 208, 224, 238, 261, 274, 287, 322, 330, 352, 386, 406, 439, 450, 493, 498, 528, 549, 590, 642, 648, 690, 695, 719, 773, 793, 804, 843, 879, 890, 914, 935, 951, 982, 991, 1010, 1016, 1060, 1069, 1070, 1086, 1098, 1100, 1129, 1132, 1170, 1180, 1197, 1198, 1217, 1243, 1257, 1269, 1286, 1300, 1318, 1324, 1346, 1353, 1366, 1382, 1392, 1396, 1397, 1428, 1448, 1466, 1474, 1483, 1485, 1487, 1488, 1496, 1502, 1504, 1576, 1667, 2982, 3001, 3015, 3023, 3025, 3028, 3031, 3037, 3055, 3068, 3081, 3094, 3097, 3106, 3130, 3139, 3528
Zero-point energy: 7.946 eV
Entropy at 298.15 K (vibrations below 60 cm^-1 counted as 60): 564.2 J/(mol K)
Rotational constants (GHz): 0.626, 0.137, 0.120

36
Cc1c(/N=N/[C@@H]2NCC[C@@H]3CSCC[C@H]32)noc1Cl C12H17ClN4OS
C -0.009 -1.288 -3.687
H 3.006 -0.964 2.652
H 2.863 0.710 2.143
H 1.544 1.169 0.052
H -0.674 2.369 0.160
H -0.860 0.642 -3.351
N 2.015 -0.675 0.856
C -0.242 0.432 0.995
H 1.365 0.326 4.062
S -2.285 2.318 2.638
O -0.055 -3.518 -3.936
H -1.664 0.120 3.365
H -3.138 2.293 0.449
N 0.354 -3.292 -2.634
C 1.066 0.196 0.210
C -2.496 1.603 0.995
H 0.586 1.890 2.324
H -0.866 1.403 4.274
C 0.375 -1.986 -2.498
C -1.175 1.403 0.270
H -1.378 1.028 -0.735
Cl -0.753 -2.357 -6.138
C 2.323 -0.240 2.211
H -3.030 0.655 1.087
C -0.255 -2.325 -4.522
H 0.598 -1.023 3.228
C 0.105 0.908 2.412
N 0.691 -0.279 -1.128
C -0.110 0.168 -3.980
C 1.085 -0.054 3.077
H -0.381 0.313 -5.024
H -0.737 -0.546 1.073
H 1.662 -1.624 0.845
N 0.774 -1.518 -1.230
C -1.142 1.076 3.270
H 0.835 0.668 -3.786

### Cc1c(NC(=O)[C@@H]2CCC[C@@H](C(C)(C)C)O2)[nH]c(CF)c1O, C16H25FN2O3

Frequencies (harmonic, cm-1): 18, 33, 48, 57, 61, 83, 88, 96, 111, 117, 139, 167, 189, 201, 216, 237, 245, 255, 265, 273, 277, 288, 301, 320, 334, 338, 363, 390, 418, 428, 450, 480, 494, 535, 556, 572, 591, 596, 612, 646, 674, 695, 727, 741, 776, 818, 835, 876, 896, 910, 920, 940, 952, 956, 964, 976, 991, 996, 1020, 1036, 1040, 1058, 1060, 1075, 1100, 1117, 1148, 1163, 1187, 1210, 1232, 1246, 1247, 1251, 1267, 1269, 1295, 1305, 1315, 1337, 1351, 1371, 1378, 1389, 1391, 1395, 1396, 1404, 1405, 1413, 1427, 1430, 1476, 1484, 1487, 1488, 1493, 1494, 1500, 1505, 1506, 1509, 1512, 1516, 1522, 1533, 1558, 1631, 1698, 1728, 2953, 3018, 3019, 3029, 3034, 3036, 3045, 3046, 3058, 3065, 3073, 3092, 3094, 3101, 3102, 3106, 3108, 3111, 3119, 3120, 3126, 3132, 3603, 3614, 3855
Zero-point energy: 10.945 eV
Entropy at 298.15 K (vibrations below 60 cm^-1 counted as 60): 669.4 J/(mol K)
Rotational constants (GHz): 0.451, 0.157, 0.133

47
Cc1c(NC(=O)[C@@H]2CCC[C@@H](C(C)(C)C)O2)[nH]c(CF)c1O C16H25FN2O3
C 1.912 1.606 3.492
C -0.453 -1.048 -3.062
H -0.088 0.183 -1.362
H -3.262 -0.649 -3.328
O 1.983 2.613 4.409
H -1.766 1.295 -3.822
H -1.256 -1.657 -3.482
C 0.934 -1.645 0.339
C 1.189 0.132 1.999
C -2.152 0.481 -1.834
H -0.523 -0.408 0.969
N 2.518 -0.059 2.175
H -0.909 1.798 4.014
H 1.599 -1.292 -2.451
H -0.218 -0.260 -3.777
H -4.256 0.364 -2.288
H -1.547 1.601 -0.073
H 1.332 -3.539 -1.479
C 0.447 -2.971 -1.762
C -3.383 -0.289 -2.307
C 2.993 0.853 3.101
C -1.865 1.637 -2.792
H -0.569 -3.108 0.122
O 2.099 -2.016 0.353
C -0.635 1.700 2.961
H -1.375 1.038 2.512
H -2.680 0.275 0.265
H 4.488 1.520 4.416
H -0.294 -3.665 -2.161
C 4.402 0.930 3.506
F 5.193 1.551 2.528
O -1.217 -1.453 -0.794
C -0.917 -0.427 -1.755
H -3.578 -1.143 -1.661
H -3.254 1.763 -0.485
C -2.421 1.060 -0.445
H -2.685 2.354 -2.759
H 1.101 2.959 4.553
C 0.775 -1.916 -2.808
H -0.753 2.680 2.494
H 3.033 -0.752 1.656
H 4.837 -0.056 3.664
C -0.138 -2.333 -0.515
H 1.108 -2.391 -3.730
H -0.949 2.162 -2.516
C 0.750 1.161 2.809
N 0.448 -0.641 1.109

### Cc1c(N[C@@H](C)CC#N)c(Br)c2cc(S)cc(F)c2c1[N+](=O)[O-], C15H13BrFN3O2S

Frequencies (harmonic, cm-1): 22, 35, 41, 57, 66, 82, 86, 121, 127, 142, 154, 164, 177, 183, 217, 220, 227, 237, 247, 275, 281, 304, 306, 347, 363, 374, 377, 400, 416, 446, 496, 509, 555, 574, 588, 601, 635, 644, 682, 696, 742, 758, 787, 801, 806, 854, 859, 878, 891, 912, 923, 928, 946, 975, 1007, 1060, 1063, 1090, 1119, 1121, 1140, 1179, 1206, 1253, 1258, 1279, 1301, 1345, 1355, 1378, 1388, 1395, 1417, 1420, 1427, 1447, 1458, 1470, 1487, 1494, 1506, 1512, 1519, 1538, 1600, 1602, 1648, 1667, 2295, 2716, 3044, 3047, 3057, 3104, 3106, 3117, 3124, 3138, 3147, 3209, 3217, 3520
Zero-point energy: 7.038 eV
Entropy at 298.15 K (vibrations below 60 cm^-1 counted as 60): 661.4 J/(mol K)
Rotational constants (GHz): 0.253, 0.164, 0.106

36
Cc1c(N[C@@H](C)CC#N)c(Br)c2cc(S)cc(F)c2c1[N+](=O)[O-] C15H13BrFN3O2S
C 1.021 -1.735 1.848
H -1.359 -4.193 -1.494
H -0.459 -4.476 -0.001
H -1.783 -1.794 -0.781
C 0.066 -2.650 -1.005
C 0.320 -2.112 -2.428
Br -2.432 0.473 -1.618
C -1.229 3.083 -0.374
C -0.383 -4.099 -1.018
N -1.794 -2.454 -3.934
C -0.767 4.309 0.043
H -2.363 5.305 -1.319
C -0.495 -0.572 0.150
O 3.084 0.552 2.322
F 1.876 3.336 2.295
S -1.430 5.835 -0.522
H 0.323 -4.717 -1.572
C 0.850 3.245 1.443
N -0.909 -1.842 -0.271
H -2.034 3.019 -1.089
C -1.062 0.599 -0.320
H 1.017 -2.572 -0.482
C -0.847 -2.289 -3.291
O 1.522 0.972 3.774
H 0.567 -1.050 -2.387
N 1.927 0.776 2.641
H 0.690 5.346 1.294
H 1.190 -1.548 2.907
C 0.400 1.958 1.069
C 0.921 0.745 1.568
C -0.656 1.888 0.120
C 0.299 4.394 0.965
H 0.292 -2.536 1.752
H 1.164 -2.635 -2.878
H 1.968 -2.066 1.421
C 0.506 -0.496 1.170